Dissociation curves of CBOC(C)=O and methyl formate, COC=O, B···O (computed, isolated molecules, molecules kept rigid in the shapes that they have in contact, zero with the same shapes far apart, ±0.4 kJ/mol)

distance (Å),interaction energy (kJ/mol)
2.06,-18.8
2.26,-27.9
2.46,-30.1
2.66,-28.7
2.86,-25.7
3.16,-20.4
3.46,-15.6
3.96,-9.7
4.46,-6.1
5.46,-2.6
6.46,-1.3
8.46,-0.5